Calculated enthalpies of isomers (gas phase, 298.15 K):

**C11H18N6O3 (±0.013 eV)**

isomer	enthalpy above the lowest of these (eV)
COc1nnn(C(=O)O[C@H]2CN[C@@H]3CNCC[C@H]3C2)n1	0.000
COc1nnn(C(=O)O[C@H]2CN[C@@H]3CNCC[C@@H]3C2)n1	0.157
COc1nnn(C(=O)O[C@H]2CN[C@H]3CNCC[C@@H]3C2)n1	0.278
COc1nnn(C(=O)O[C@H]2CN[C@H]3CNCC[C@H]3C2)n1	0.288

**C11H9N5OS (±0.012 eV)**

isomer	enthalpy above the lowest of these (eV)
CC(=O)[C@H]1c2nnsc2N1/C=C\c1ccncn1	0.000
CC(=O)[C@H]1c2nnsc2N1/C=C/c1ccncn1	0.019

**C10H15N3O3S2 (±0.03 eV)**

isomer	enthalpy above the lowest of these (eV)
CC(=O)c1nscc1S(=O)(=O)N[C@H]1CCCNC1	0.000
CC(=O)C1(NS(=O)(=O)c2nncs2)CCCCC1	0.583
O=C(NC[C@H](Cc1cnsc1)NO)[C@@H]1CSCO1	1.177
OCN(OCc1ncsn1)[C@H]1C[C@H]2SCC[C@H]2O1	1.515
C/C(=C(\S)c1cnon1)[C@H]1CC[C@@H](S(C)(=O)=O)N1	2.441

**C7H11NO3 (±0.009 eV)**

isomer	enthalpy above the lowest of these (eV)
O=C(O)[C@H](NC1CC1)[C@@H]1CO1	0.000
O=C(O)[C@H](NC1CC1)[C@H]1CO1	0.002

**C7H9FO2 (±0.02 eV)**

isomer	enthalpy above the lowest of these (eV)
O=C(/C=C(\O)F)CC1CC1	0.000
C=CCC(=O)/C=C(\O)CF	0.025
OC[C@H](CF)c1ccco1	0.058
O=C(/C=C(\O)C1CC1)CF	0.135
CC#C[C@H](CCF)C(=O)O	0.255
C#CC[C@H](C)OC(=O)CF	0.784

**C5H6N2O2 (±0.018 eV)**

isomer	enthalpy above the lowest of these (eV)
Cc1nc(C(N)=O)co1	0.000
Cc1coc(C(N)=O)n1	0.216
OCc1nccc(O)n1	0.301
CC(=O)Nc1cocn1	0.436
CC(=O)Nc1ncco1	0.479
CC(=O)c1nc(N)co1	0.910
NCc1nc(C=O)co1	1.237
NCc1coc(C=O)n1	1.392

**C15H15F (±0.011 eV)**

isomer	enthalpy above the lowest of these (eV)
C=C(C)[C@@H]1C=C[C@H](c2ccc(F)cc2)C=C1	0.000
C=C(C)[C@@H]1C=C[C@@H](c2ccc(F)cc2)C=C1	0.006

**C12H21F3N2O4S (±0.014 eV)**

isomer	enthalpy above the lowest of these (eV)
NS(=O)(=O)[C@]1(NO)CCC[C@@H]2CCCOCC[C@@]21C(F)(F)F	0.000
NS(=O)(=O)[C@]1(NO)CCC[C@H]2CCCOCC[C@@]21C(F)(F)F	0.041
NS(=O)(=O)[C@]1(NO)CCC[C@H]2CCCOCC[C@]21C(F)(F)F	0.060
NS(=O)(=O)[C@]1(NO)CCC[C@@H]2CCCOCC[C@]21C(F)(F)F	0.122